Isomers (computed, isolated molecules, 298.15 K)

**C5H8BrNO2 (±0.008 eV)**

isomer	relative enthalpy (eV)
N#CCC[C@@H](O)[C@H](O)Br	0.000
N#CCC[C@@H](O)[C@@H](O)Br	0.030

**C18H32N2O3 (±0.014 eV)**

isomer	relative enthalpy (eV)
CN[C@@H]1C[C@H](C(=O)O[C@@H]2CCCCO[C@H]2C)[C@H]2CCN(C)[C@@H]2C1	0.000
CN[C@@H]1C[C@@H]2[C@@H](CCN2C)[C@H](C(=O)O[C@@H]2CCCCO[C@H]2C)C1	0.069
CN[C@@H]1C[C@H](C(=O)O[C@H]2CCCCO[C@H]2C)[C@@H]2CCN(C)[C@@H]2C1	0.096
CN[C@@H]1C[C@@H]2[C@H](CCN2C)[C@H](C(=O)O[C@H]2CCCCO[C@@H]2C)C1	0.259

**C12H13NO2 (±0.011 eV)**

isomer	relative enthalpy (eV)
C=C[C@@H](OC/C=C/CC#N)c1ccco1	0.000
C=C[C@@H](OC/C=C\CC#N)c1ccco1	0.038

**C10H11N5O4S (±0.013 eV)**

isomer	relative enthalpy (eV)
COC(=O)[C@@]1(C#Cn2nnc(N)n2)CSC[C@H]1C(=O)O	0.000
COC(=O)[C@@]1(C#Cn2nnc(N)n2)CSC[C@@H]1C(=O)O	0.008

**C10H19NO3S (±0.011 eV)**

isomer	relative enthalpy (eV)
CS(=O)(=O)[C@@]12CCCC[C@H]1C[C@H](O)NC2	0.000
CS(=O)(=O)[C@@]12CCCC[C@@H]1C[C@H](O)NC2	0.027
CS(=O)(=O)[C@@]12CCCC[C@H]1C[C@@H](O)NC2	0.047
CS(=O)(=O)[C@@]12CCCC[C@@H]1C[C@@H](O)NC2	0.168

**C11H15N (±0.02 eV)**

isomer	relative enthalpy (eV)
(4-pyridyl)cyclohexane (c1cc(C2CCCCC2)ccn1)	0.000
(4-aminophenyl)cyclopentane (Nc1ccc(C2CCCC2)cc1)	0.004
N[C@@H]1CC[C@H](c2ccccc2)C1	0.120
C[C@@H]1CC[C@H](c2ccncc2)C1	0.179
CC#C[C@H]1CC[C@H](CC#N)CC1	1.571